Calculated bonds broken and formed (isolated molecules, 298.15 K, bond dissociation enthalpies in kcal/mol, from a machine-learned potential, ±0.6 kcal/mol)

NC(=O)N1CCC(C=O)CC1 + CCl → CC(=O)C1CCN(C(N)=O)CC1 + Cl; broken C-H in NC(=O)N1CCC(C=O)CC1 89.4, C-Cl in CCl 83.6; formed C-C in CC(=O)C1CCN(C(N)=O)CC1 84.2, H-Cl in Cl 103.0; ΔH 173.0 - 187.2 = -14.2 kcal/mol